Geometry (calculated, gas phase, Å, at the energy minimum)

44
C14H21BrN2O4S2
O 2.3943 0.4418 -0.1022
C 0.1517 1.7009 0.3608
O 1.0607 1.2614 -2.0266
H -1.7142 -0.0766 -0.7857
S -0.0757 2.6232 2.9008
C 2.2493 -2.2110 -1.6160
C 0.2825 -1.2529 -3.2872
O -0.1392 -1.0735 3.4006
C -1.1633 -0.7115 2.8548
H -2.0689 0.7270 1.6952
H 1.1153 3.5134 -0.4308
C -1.1032 -0.7182 -2.8182
C 0.3043 -1.0145 -0.8386
H -0.9626 2.5124 -1.3646
H -3.2633 -1.0475 2.4067
C 0.3896 3.7831 1.6020
C -1.1558 -0.8714 -1.2700
H -0.4749 4.3419 1.2559
O -2.1963 2.2425 0.2085
C 1.0376 2.9586 0.5036
H -1.2138 0.3264 -3.1007
N -1.1835 0.3139 1.9421
H -2.8103 -1.1303 4.1192
H 2.9408 -1.3908 -1.8198
H 0.2632 -2.7922 -1.8601
Br 1.6136 5.1411 2.2554
C 0.8321 -1.8654 -2.0117
H 0.8364 0.5658 2.0654
H 2.8480 -2.0048 0.3344
C 0.8122 -1.8921 0.3125
C -1.1165 2.1717 -0.3294
H -2.3660 -2.4466 3.0417
C -2.4944 -1.3692 3.1054
S 1.1221 0.6026 -0.7486
H 0.0745 -2.6855 0.4630
H 0.1835 -1.9987 -4.0734
H 0.9041 -0.4430 -3.6556
H -1.6495 -1.8048 -0.9930
H -1.9240 -1.2670 -3.2761
H 0.9514 -1.3949 1.2674
C -0.0342 1.1503 1.7787
N 2.0954 -2.4595 -0.1595
H 2.0354 2.6501 0.8133
H 2.6113 -3.1061 -2.1192

Structure: CC(=O)N[C@@H]1S[C@@H](Br)C[C@@]1(C=O)S(=O)(=O)[C@@]12CCC[C@H]1CNC2

44
C14H21BrN2O4S2
S 0.2885 -4.0435 0.3663
C -0.3024 1.3392 0.5387
H -1.3965 4.1811 -0.9481
C 0.5782 -2.2145 0.3723
O -0.6426 -1.2996 2.7324
H 1.0746 -1.9934 1.3129
C -1.3630 -1.4008 1.7738
C -1.7477 -2.5342 -0.4570
O 3.2405 -1.5272 0.6724
Br -2.5882 -4.3898 1.5795
H -2.7960 -2.2713 -0.3447
H -3.1913 2.5326 0.4664
C 1.1878 2.3017 -1.1165
H 0.3232 3.2926 0.5101
H -1.4866 -2.4613 -1.5153
H 1.3132 -0.0109 1.2707
N 1.4501 -1.8221 -0.6828
O -0.4288 -0.0609 -1.7843
H 1.0601 -1.6136 -1.5852
H -1.7393 -4.6961 -0.7130
C -0.8325 -1.5969 0.3492
H 1.3664 1.6604 1.7942
C 3.5332 -1.1101 -1.6723
C -0.0351 2.6164 -0.2774
N 1.9070 1.3139 -0.2709
H -1.8424 2.5593 -1.4773
C 2.7515 -1.4796 -0.4418
H -0.8573 2.3408 2.3304
C -1.4081 3.1322 -0.6591
H -2.2760 3.8280 1.2247
H 3.9483 -2.0186 -2.1089
H 2.8381 1.6189 -0.0324
H 2.9076 -0.6145 -2.4113
C -2.1884 2.8980 0.6651
O -2.4825 0.2253 -0.4554
H -2.4569 -1.3155 1.8486
C 1.1276 1.0085 0.9467
H 1.7921 3.1919 -1.2905
H 0.9348 1.8565 -2.0763
C -1.4590 -3.9463 0.0173
H 4.3511 -0.4581 -1.3843
S -1.0574 0.0316 -0.4945
H -2.0189 1.0917 1.9250
C -1.3773 1.8582 1.5023

Structure: CC(=O)N[C@@H]1S[C@@H](Br)C[C@]1(C=O)S(=O)(=O)[C@]12CCC[C@@H]1CNC2